Bond strengths (calculated, isolated molecules, 298.15 K, from a machine-learned potential, ±2 kJ/mol)

**C=CCC=Cc1cccc(C(N)=O)c1**

| bond | radicals formed | bond dissociation enthalpy (kJ/mol) |
| --- | --- | --- |
| C-H | C=C[CH]C=Cc1cccc(C(N)=O)c1 + [H] | 311 |
| C-C | [CH]=C + [CH2]C=Cc1cccc(C(N)=O)c1 | 340 |
| C-C | [CH2]C=C + [CH]=Cc1cccc(C(N)=O)c1 | 361 |
| C-N | C=CCC=Cc1cccc([C]=O)c1 + [NH2] | 410 |
| C-C | C=CCC=Cc1c[c]ccc1 + N[C]=O | 420 |
| C-H | C=CCC=[C]c1cccc(C(N)=O)c1 + [H] | 437 |
| C-H | C=[C]CC=Cc1cccc(C(N)=O)c1 + [H] | 452 |
| C-H | C=CC[C]=Cc1cccc(C(N)=O)c1 + [H] | 453 |
| C-H | C=CCC=Cc1[c]c(C(N)=O)ccc1 + [H] | 460 |
| N-H | C=CCC=Cc1cccc(C([NH])=O)c1 + [H] | 462 |
| C-H | C=CCC=Cc1cc[c]c(C(N)=O)c1 + [H] | 465 |
| C-H | [CH]=CCC=Cc1cccc(C(N)=O)c1 + [H] | 466 |
| C-H | C=CCC=Cc1[c]ccc(C(N)=O)c1 + [H] | 470 |
| C-H | C=CCC=Cc1c[c]cc(C(N)=O)c1 + [H] | 472 |
| C-C | [CH]=CCC=C + NC(=O)c1c[c]ccc1 | 490 |

**C=CCC=Cc1cccc(CC)c1**

| bond | radicals formed | bond dissociation enthalpy (kJ/mol) |
| --- | --- | --- |
| C-H | C=C[CH]C=Cc1cccc(CC)c1 + [H] | 306 |
| C-C | [CH2]c1cccc(C=CCC=C)c1 + [CH3] | 324 |
| C-C | [CH]=C + [CH2]C=Cc1cccc(CC)c1 | 340 |
| C-C | [CH2]C=C + [CH]=Cc1cccc(CC)c1 | 361 |
| C-H | C=CCC=Cc1cccc([CH]C)c1 + [H] | 366 |
| C-H | [CH2]Cc1cccc(C=CCC=C)c1 + [H] | 426 |
| C-C | C=CCC=Cc1c[c]ccc1 + [CH2]C | 427 |
| C-H | C=CCC=[C]c1cccc(CC)c1 + [H] | 436 |
| C-H | C=[C]CC=Cc1cccc(CC)c1 + [H] | 452 |
| C-H | C=CC[C]=Cc1cccc(CC)c1 + [H] | 454 |
| C-H | [CH]=CCC=Cc1cccc(CC)c1 + [H] | 465 |
| C-H | C=CCC=Cc1[c]c(CC)ccc1 + [H] | 468 |
| C-H | C=CCC=Cc1[c]ccc(CC)c1 + [H] | 470 |
| C-H | C=CCC=Cc1c[c]cc(CC)c1 + [H] | 470 |
| C-H | C=CCC=Cc1cc[c]c(CC)c1 + [H] | 472 |
| C-C | [CH]=CCC=C + CCc1c[c]ccc1 | 488 |

**C=CCC=Cc1cccc(CO)c1**

| bond | radicals formed | bond dissociation enthalpy (kJ/mol) |
| --- | --- | --- |
| C-H | C=C[CH]C=Cc1cccc(CO)c1 + [H] | 311 |
| C-O | [CH2]c1cccc(C=CCC=C)c1 + [OH] | 340 |
| C-C | [CH]=C + [CH2]C=Cc1cccc(CO)c1 | 340 |
| C-H | C=CCC=Cc1cccc([CH]O)c1 + [H] | 353 |
| C-C | [CH2]C=C + [CH]=Cc1cccc(CO)c1 | 365 |
| C-C | C=CCC=Cc1c[c]ccc1 + [CH2]O | 414 |
| C-H | C=CCC=[C]c1cccc(CO)c1 + [H] | 436 |
| O-H | C=CCC=Cc1cccc(C[O])c1 + [H] | 439 |
| C-H | C=CC[C]=Cc1cccc(CO)c1 + [H] | 454 |
| C-H | C=[C]CC=Cc1cccc(CO)c1 + [H] | 454 |
| C-H | [CH]=CCC=Cc1cccc(CO)c1 + [H] | 465 |
| C-H | C=CCC=Cc1[c]c(CO)ccc1 + [H] | 469 |
| C-H | C=CCC=Cc1[c]ccc(CO)c1 + [H] | 470 |
| C-H | C=CCC=Cc1c[c]cc(CO)c1 + [H] | 471 |
| C-H | C=CCC=Cc1cc[c]c(CO)c1 + [H] | 473 |
| C-C | [CH]=CCC=C + OCc1c[c]ccc1 | 488 |

**C=CCC=Cc1cccc(Cl)c1**

| bond | radicals formed | bond dissociation enthalpy (kJ/mol) |
| --- | --- | --- |
| C-H | C=C[CH]C=Cc1cccc(Cl)c1 + [H] | 303 |
| C-C | [CH]=C + [CH2]C=Cc1cccc(Cl)c1 | 340 |
| C-C | [CH2]C=C + [CH]=Cc1cccc(Cl)c1 | 362 |
| C-Cl | C=CCC=Cc1c[c]ccc1 + [Cl] | 405 |
| C-H | C=CCC=[C]c1cccc(Cl)c1 + [H] | 437 |
| C-H | C=[C]CC=Cc1cccc(Cl)c1 + [H] | 452 |
| C-H | C=CC[C]=Cc1cccc(Cl)c1 + [H] | 454 |
| C-H | [CH]=CCC=Cc1cccc(Cl)c1 + [H] | 465 |
| C-H | C=CCC=Cc1c[c]cc(Cl)c1 + [H] | 472 |
| C-H | C=CCC=Cc1[c]ccc(Cl)c1 + [H] | 472 |
| C-H | C=CCC=Cc1[c]c(Cl)ccc1 + [H] | 476 |
| C-H | C=CCC=Cc1cc[c]c(Cl)c1 + [H] | 480 |
| C-C | [CH]=CCC=C + Clc1c[c]ccc1 | 489 |

**C=CCC=Cc1cccc(N(C)C)c1**

| bond | radicals formed | bond dissociation enthalpy (kJ/mol) |
| --- | --- | --- |
| C-N | C=CCC=Cc1cccc([N]C)c1 + [CH3] | 291 |
| C-H | C=C[CH]C=Cc1cccc(N(C)C)c1 + [H] | 311 |
| C-C | [CH]=C + [CH2]C=Cc1cccc(N(C)C)c1 | 341 |
| C-C | [CH2]C=C + [CH]=Cc1cccc(N(C)C)c1 | 360 |
| C-H | [CH2]N(C)c1cccc(C=CCC=C)c1 + [H] | 377 |
| C-N | C=CCC=Cc1c[c]ccc1 + C[N]C | 394 |
| C-H | C=CCC=[C]c1cccc(N(C)C)c1 + [H] | 436 |
| C-H | C=[C]CC=Cc1cccc(N(C)C)c1 + [H] | 451 |
| C-H | C=CC[C]=Cc1cccc(N(C)C)c1 + [H] | 453 |
| C-H | C=CCC=Cc1[c]c(N(C)C)ccc1 + [H] | 463 |
| C-H | [CH]=CCC=Cc1cccc(N(C)C)c1 + [H] | 465 |
| C-H | C=CCC=Cc1cc[c]c(N(C)C)c1 + [H] | 466 |
| C-H | C=CCC=Cc1c[c]cc(N(C)C)c1 + [H] | 469 |
| C-H | C=CCC=Cc1[c]ccc(N(C)C)c1 + [H] | 473 |
| C-C | [CH]=CCC=C + CN(C)c1c[c]ccc1 | 487 |

**C=CCC=Cc1cccc(S(C)(=O)=O)c1**

| bond | radicals formed | bond dissociation enthalpy (kJ/mol) |
| --- | --- | --- |
| C-S | C=CCC=Cc1cccc([S](=O)=O)c1 + [CH3] | 300 |
| C-H | C=C[CH]C=Cc1cccc(S(C)(=O)=O)c1 + [H] | 303 |
| C-C | [CH]=C + [CH2]C=Cc1cccc(S(C)(=O)=O)c1 | 341 |
| C-S | C=CCC=Cc1c[c]ccc1 + C[S](=O)=O | 348 |
| C-C | [CH2]C=C + [CH]=Cc1cccc(S(C)(=O)=O)c1 | 362 |
| C-H | [CH2]S(=O)(=O)c1cccc(C=CCC=C)c1 + [H] | 436 |
| C-H | C=CCC=[C]c1cccc(S(C)(=O)=O)c1 + [H] | 437 |
| C-H | C=[C]CC=Cc1cccc(S(C)(=O)=O)c1 + [H] | 453 |
| C-H | C=CC[C]=Cc1cccc(S(C)(=O)=O)c1 + [H] | 453 |
| C-H | [CH]=CCC=Cc1cccc(S(C)(=O)=O)c1 + [H] | 466 |
| C-H | C=CCC=Cc1c[c]cc(S(C)(=O)=O)c1 + [H] | 473 |
| C-H | C=CCC=Cc1[c]ccc(S(C)(=O)=O)c1 + [H] | 474 |
| C-H | C=CCC=Cc1[c]c(S(C)(=O)=O)ccc1 + [H] | 476 |
| C-H | C=CCC=Cc1cc[c]c(S(C)(=O)=O)c1 + [H] | 480 |
| C-C | [CH]=CCC=C + CS(=O)(=O)c1c[c]ccc1 | 492 |